**Calculated bond dissociation enthalpies (isolated molecules, 298.15 K, ±2 kJ/mol)**

**COc1cc(OC)on1**

bond	radicals formed	bond dissociation enthalpy (kJ/mol)
C-H	COc1[c]c(OC)on1 + hydrogen atom, [H]	513
C-O	COc1c[c]on1 + methoxy radical, C[O]	458
C-O	methoxy radical, C[O] + COc1c[c]no1	451
C-H	[CH2]Oc1cc(OC)no1 + hydrogen atom, [H]	418
C-H	[CH2]Oc1cc(OC)on1 + hydrogen atom, [H]	417
C-O	methyl radical, [CH3] + COc1cc([O])no1	288
C-O	COc1cc([O])on1 + methyl radical, [CH3]	235

**CSC1CCCC1P(=O)(O)O**

bond	radicals formed	bond dissociation enthalpy (kJ/mol)
O-P	CSC1CCCC1[P](=O)O + hydroxyl radical, [OH]	512
O-H	CSC1CCCC1P([O])(=O)O + hydrogen atom, [H]	427
C-H	CSC1C[CH]CC1P(=O)(O)O + hydrogen atom, [H]	406
C-H	CSC1CC[CH]C1P(=O)(O)O + hydrogen atom, [H]	405
C-H	CSC1[CH]CCC1P(=O)(O)O + hydrogen atom, [H]	404
C-H	[CH2]SC1CCCC1P(=O)(O)O + hydrogen atom, [H]	400
C-H	CSC1CCC[C]1P(=O)(O)O + hydrogen atom, [H]	390
C-P	CSC1[CH]CCC1 + O=[P](O)O	377
C-H	CS[C]1CCCC1P(=O)(O)O + hydrogen atom, [H]	377
C-S	methyl radical, [CH3] + O=P(O)(O)C1CCCC1[S]	312
C-S	C[S] + O=P(O)(O)C1[CH]CCC1	297

**CC(C)(C)CC(=O)OCO**

bond	radicals formed	bond dissociation enthalpy (kJ/mol)
O-H	CC(C)(C)CC(=O)OC[O] + hydrogen atom, [H]	449
C-H	[CH2]C(C)(C)CC(=O)OCO + hydrogen atom, [H]	429
C-O	[CH2]OC(=O)CC(C)(C)C + hydroxyl radical, [OH]	421
C-O	CC(C)(C)C[C]=O + [O]CO	412
C-H	CC(C)(C)CC(=O)O[CH]O + hydrogen atom, [H]	410
C-C	[CH2]C(C)(C)C + O=[C]OCO	397
C-H	CC(C)(C)[CH]C(=O)OCO + hydrogen atom, [H]	396
C-O	CC(C)(C)CC([O])=O + [CH2]O	387
C-C	methyl radical, [CH3] + C[C](C)CC(=O)OCO	364
C-C	tert-butyl radical, C[C](C)C + [CH2]C(=O)OCO	347

**CSC=COCCC(C)=O**

bond	radicals formed	bond dissociation enthalpy (kJ/mol)
C-H	CSC=[C]OCCC(C)=O + hydrogen atom, [H]	453
C-H	CS[C]=COCCC(C)=O + hydrogen atom, [H]	426
C-O	[CH]=CSC + CC(=O)CC[O]	420
C-H	CSC=CO[CH]CC(C)=O + hydrogen atom, [H]	406
C-H	[CH2]C(=O)CCOC=CSC + hydrogen atom, [H]	402
C-H	[CH2]SC=COCCC(C)=O + hydrogen atom, [H]	393
C-H	CSC=COC[CH]C(C)=O + hydrogen atom, [H]	389
C-C	CSC=COCC[C]=O + methyl radical, [CH3]	357
C-S	C[S] + [CH]=COCCC(C)=O	357
C-C	[CH2]COC=CSC + acetyl radical, C[C]=O	351
C-C	[CH2]OC=CSC + [CH2]C(C)=O	348
C-S	methyl radical, [CH3] + CC(=O)CCOC=C[S]	259
C-O	CSC=C[O] + [CH2]CC(C)=O	231

**O=Cc1ccc2cc(Cc3ccccc3)oc2c1**

bond	radicals formed	bond dissociation enthalpy (kJ/mol)
C-H	O=Cc1ccc2[c]c(Cc3ccccc3)oc2c1 + hydrogen atom, [H]	506
C-H	O=Cc1[c]c2oc(Cc3ccccc3)cc2cc1 + hydrogen atom, [H]	484
C-H	O=Cc1[c]cc2cc(Cc3ccccc3)oc2c1 + hydrogen atom, [H]	476
C-H	O=Cc1c[c]c2cc(Cc3ccccc3)oc2c1 + hydrogen atom, [H]	475
C-H	O=Cc1ccc2cc(Cc3cc[c]cc3)oc2c1 + hydrogen atom, [H]	473
C-H	O=Cc1ccc2cc(Cc3[c]cccc3)oc2c1 + hydrogen atom, [H]	472
C-H	O=Cc1ccc2cc(Cc3c[c]ccc3)oc2c1 + hydrogen atom, [H]	472
C-C	O=Cc1ccc2c[c]oc2c1 + benzyl radical, [CH2]c1ccccc1	424
C-C	formyl radical, [CH]=O + [c]1ccc2cc(Cc3ccccc3)oc2c1	420
C-H	O=[C]c1ccc2cc(Cc3ccccc3)oc2c1 + hydrogen atom, [H]	380
C-C	[CH2]c1cc2ccc(C=O)cc2o1 + phenyl radical, [c]1ccccc1	367
C-H	O=Cc1ccc2cc([CH]c3ccccc3)oc2c1 + hydrogen atom, [H]	336

**CS(=O)(=O)CNC(=O)NCCN**

bond	radicals formed	bond dissociation enthalpy (kJ/mol)
N-H	CS(=O)(=O)C[N]C(=O)NCCN + hydrogen atom, [H]	454
N-H	CS(=O)(=O)CNC(=O)[N]CCN + hydrogen atom, [H]	440
C-H	[CH2]S(=O)(=O)CNC(=O)NCCN + hydrogen atom, [H]	436
N-H	CS(=O)(=O)CNC(=O)NCC[NH] + hydrogen atom, [H]	425
C-N	CS(=O)(=O)CN[C]=O + [NH]CCN	418
C-N	CS(=O)(=O)C[NH] + NCCN[C]=O	412
C-N	[CH2]S(C)(=O)=O + [NH]C(=O)NCCN	407
C-N	CS(=O)(=O)CNC([NH])=O + [CH2]CN	406
C-H	CS(=O)(=O)[CH]NC(=O)NCCN + hydrogen atom, [H]	397
C-H	CS(=O)(=O)CNC(=O)N[CH]CN + hydrogen atom, [H]	396
C-H	CS(=O)(=O)CNC(=O)NC[CH]N + hydrogen atom, [H]	395
C-N	[CH2]CNC(=O)NCS(C)(=O)=O + amino radical, [NH2]	377
C-C	[CH2]NC(=O)NCS(C)(=O)=O + [CH2]N	339
C-S	methyl radical, [CH3] + NCCNC(=O)NC[S](=O)=O	296
C-S	C[S](=O)=O + [CH2]NC(=O)NCCN	291

**CP(C)C1C(=O)NC(=O)C1C(=O)O**

bond	radicals formed	bond dissociation enthalpy (kJ/mol)
N-H	CP(C)C1C(=O)[N]C(=O)C1C(=O)O + hydrogen atom, [H]	474
O-H	CP(C)C1C(=O)NC(=O)C1C([O])=O + hydrogen atom, [H]	470
C-O	CP(C)C1C(=O)NC(=O)C1[C]=O + hydroxyl radical, [OH]	467
C-H	[CH2]P(C)C1C(=O)NC(=O)C1C(=O)O + hydrogen atom, [H]	412
C-H	CP(C)[C]1C(=O)NC(=O)C1C(=O)O + hydrogen atom, [H]	373
C-H	CP(C)C1[C](C(=O)O)C(=O)NC1=O + hydrogen atom, [H]	370
C-C	CP(C)C1[CH]C(=O)NC1=O + O=[C]O	351
C-P	methyl radical, [CH3] + C[P]C1C(=O)NC(=O)C1C(=O)O	315
C-P	C[P]C + O=C1[CH]C(C(=O)O)C(=O)N1	297

**CC(=O)OCC(=O)Nc1cccc(C(N)=O)c1**

bond	radicals formed	bond dissociation enthalpy (kJ/mol)
C-H	CC(=O)OCC(=O)Nc1[c]ccc(C(N)=O)c1 + hydrogen atom, [H]	476
C-H	CC(=O)OCC(=O)Nc1c[c]cc(C(N)=O)c1 + hydrogen atom, [H]	473
C-N	CC(=O)OCC([NH])=O + NC(=O)c1c[c]ccc1	471
C-H	CC(=O)OCC(=O)Nc1cc[c]c(C(N)=O)c1 + hydrogen atom, [H]	469
N-H	CC(=O)OCC(=O)Nc1cccc(C([NH])=O)c1 + hydrogen atom, [H]	465
C-H	CC(=O)OCC(=O)Nc1[c]c(C(N)=O)ccc1 + hydrogen atom, [H]	462
C-C	CC(=O)OCC(=O)Nc1c[c]ccc1 + N[C]=O	423
C-N	CC(=O)OCC(=O)Nc1cccc([C]=O)c1 + amino radical, [NH2]	413
C-H	[CH2]C(=O)OCC(=O)Nc1cccc(C(N)=O)c1 + hydrogen atom, [H]	412
C-O	acetyl radical, C[C]=O + NC(=O)c1cccc(NC(=O)C[O])c1	410
C-C	methyl radical, [CH3] + NC(=O)c1cccc(NC(=O)CO[C]=O)c1	400
C-H	CC(=O)O[CH]C(=O)Nc1cccc(C(N)=O)c1 + hydrogen atom, [H]	394
N-H	CC(=O)OCC(=O)[N]c1cccc(C(N)=O)c1 + hydrogen atom, [H]	393
C-C	[CH2]OC(C)=O + NC(=O)c1cccc(N[C]=O)c1	362
C-N	CC(=O)OC[C]=O + [NH]c1cccc(C(N)=O)c1	359
C-O	CC([O])=O + [CH2]C(=O)Nc1cccc(C(N)=O)c1	351